**Bonds broken and formed (computed, gas phase, 298.15 K, bond dissociation enthalpies in kJ/mol, from a machine-learned potential, ±2 kJ/mol)**

N#Cc1csc(C=O)n1 + N (ammonia) -> NC=O (formamide) + N#Cc1cscn1: ΔH -31.3 kJ/mol
  broken: C-C in N#Cc1csc(C=O)n1 407.6, N-H in N (ammonia) 448.6
  formed: C-N in NC=O (formamide) 416.0, C-H in N#Cc1cscn1 471.5

COCC(=O)N(C)CS + N (ammonia) -> CON + CC(=O)N(C)CS: ΔH 141.0 kJ/mol
  broken: O-C in COCC(=O)N(C)CS 337.5, N-H in N (ammonia) 448.6
  formed: O-N in CON 231.3, C-H in CC(=O)N(C)CS 413.8

CC1CC(=O)N(CO)C1 + ClCl (chlorine) -> O=C1CC(CCl)CN1CO + Cl (hydrogen chloride): ΔH -118.4 kJ/mol
  broken: C-H in CC1CC(=O)N(CO)C1 425.9, Cl-Cl in ClCl (chlorine) 242.0
  formed: C-Cl in O=C1CC(CCl)CN1CO 355.2, H-Cl in Cl (hydrogen chloride) 431.1